## Calculated reaction energies (isolated molecules, 298.15 K, ±2 to 5 kJ/mol)

reaction: ΔH (kJ/mol)
- FCC=Cc1cccc(Cl)c1 + O (water) -> OC(CF)Cc1cccc(Cl)c1: -41.8
- FCC=Cc1cccc(Cl)c1 + ClCl (chlorine) -> FCC=Cc1cc(Cl)cc(Cl)c1 + Cl (hydrogen chloride): -119.9
- FCC=Cc1cccc(Cl)c1 + O (water) -> OC(CCF)c1cccc(Cl)c1: -40.5
- FCC=Cc1cccc(Cl)c1 + O[N+](=O)[O-] (nitric acid) -> O=[N+]([O-])c1ccc(C=CCF)cc1Cl + O (water): -97.5
- FCC=Cc1cccc(Cl)c1 + [H][H] (hydrogen) -> FCCCc1cccc(Cl)c1: -118.9
- FCC=Cc1cccc(Cl)c1 + ClCl (chlorine) -> FC(Cl)C=Cc1cccc(Cl)c1 + Cl (hydrogen chloride): -128.5
- FCC=Cc1cccc(Cl)c1 + C (methane) -> C=Cc1cccc(Cl)c1 + CCF: 12.9
- FCC=Cc1cccc(Cl)c1 + Cl (hydrogen chloride) -> FCC(Cl)Cc1cccc(Cl)c1: -58.1
- CCN(c1cnc(C(C)CNN)nn1)c1cnns1 + ClCl (chlorine) -> CCN(c1cnc(C(CCl)CNN)nn1)c1cnns1 + Cl (hydrogen chloride): -123.2
- CCN(c1cnc(C(C)CNN)nn1)c1cnns1 + C (methane) -> CC (ethane) + CC(CNN)c1ncc(N(C)c2cnns2)nn1: 19.2
- CCN(c1cnc(C(C)CNN)nn1)c1cnns1 + O[N+](=O)[O-] (nitric acid) -> CCN(c1cnns1)c1nnc(C(C)CNN)nc1[N+](=O)[O-] + O (water): -95.5
- CCN(c1cnc(C(C)CNN)nn1)c1cnns1 + C (methane) -> CC (ethane) + CCN(c1cnc(CCNN)nn1)c1cnns1: 11.0
- CCN(c1cnc(C(C)CNN)nn1)c1cnns1 + ClCl (chlorine) -> CCN(c1cnc(C(C)CNN)nn1)c1snnc1Cl + Cl (hydrogen chloride): -110.1
- CCN(c1cnc(C(C)CNN)nn1)c1cnns1 + ClCl (chlorine) -> CCN(c1cnns1)c1nnc(C(C)CNN)nc1Cl + Cl (hydrogen chloride): -118.4
- CCN(c1cnc(C(C)CNN)nn1)c1cnns1 + ClCl (chlorine) -> CCN(c1cnc(C(C)(Cl)CNN)nn1)c1cnns1 + Cl (hydrogen chloride): -121.3
- CCN(c1cnc(C(C)CNN)nn1)c1cnns1 + O[N+](=O)[O-] (nitric acid) -> CCN(c1cnc(C(C)CNN)nn1)c1snnc1[N+](=O)[O-] + O (water): -85.8
- COC1CC(CN)CCC1=O + ClCl (chlorine) -> NCC1CCC(=O)C(OCCl)C1 + Cl (hydrogen chloride): -135.3
- COC1CC(CN)CCC1=O + C#N (hydrogen cyanide) -> COC1CC(CN)CCC1(O)C#N: -63.5
- COC1CC(CN)CCC1=O + CO (methanol) -> COC1CC(CN)CCC1(O)OC: -47.0
- COC1CC(CN)CCC1=O + O (water) -> COC1CC(CN)CCC1(O)O: -36.9
- COC1CC(CN)CCC1=O + NO (hydroxylamine) -> COC1CC(CN)CCC1=NO + O (water): -50.6
- COC1CC(CN)CCC1=O + CN (methylamine) -> CN=C1CCC(CN)CC1OC + O (water): 2.6
- COC1CC(CN)CCC1=O + ClCl (chlorine) -> COC1CC(Cl)(CN)CCC1=O + Cl (hydrogen chloride): -140.9
- COC1CC(CN)CCC1=O + C (methane) -> CN (methylamine) + COC1CC(C)CCC1=O: 18.2
- CCC1CCCC1C(=O)OC + ClCl (chlorine) -> CCC1CCCC1C(=O)OCCl + Cl (hydrogen chloride): -118.8
- CCC1CCCC1C(=O)OC + C (methane) -> CCC1CCCC1C + COC=O (methyl formate): 41.2
- CCC1CCCC1C(=O)OC + C (methane) -> CC (ethane) + COC(=O)C1CCCC1C: 11.6
- CCC1CCCC1C(=O)OC + O (water) -> CCC1CCCC1C(=O)O + CO (methanol): 20.5
- CCC1CCCC1C(=O)OC + ClCl (chlorine) -> CCC1CCCC1(Cl)C(=O)OC + Cl (hydrogen chloride): -119.2
- CCCOC(=O)C(O)CN + O (water) -> CCCO (1-propanol) + NCC(O)C(=O)O: 15.0
- CCCOC(=O)C(O)CN + C (methane) -> CCCOC(=O)CO + CCN (ethylamine): 31.9
- CCCOC(=O)C(O)CN -> CCCOC(=O)C=CN + O (water): -8.7
- CCCOC(=O)C(O)CN + ClCl (chlorine) -> CCC(Cl)OC(=O)C(O)CN + Cl (hydrogen chloride): -124.6
- CCCOC(=O)C(O)CN + ClCl (chlorine) -> CC(Cl)COC(=O)C(O)CN + Cl (hydrogen chloride): -123.8
- CCCOC(=O)C(O)CN -> CCCOC(=O)C(=O)CN + [H][H] (hydrogen): 94.7
- CC(=O)N=Cc1cccs1 + ClCl (chlorine) -> O=C(CCl)N=Cc1cccs1 + Cl (hydrogen chloride): -100.7
- CC(=O)N=Cc1cccs1 + O[N+](=O)[O-] (nitric acid) -> CC(=O)N=Cc1ccc([N+](=O)[O-])s1 + O (water): -104.5
- CC(=O)N=Cc1cccs1 + O[N+](=O)[O-] (nitric acid) -> CC(=O)N=Cc1sccc1[N+](=O)[O-] + O (water): -105.4
- CC(=O)N=Cc1cccs1 + C (methane) -> C=NC(C)=O + Cc1cccs1 (2-methylthiophene): 52.0
- CC(=O)N=Cc1cccs1 + ClCl (chlorine) -> CC(=O)N=Cc1sccc1Cl + Cl (hydrogen chloride): -114.0
- CC(=O)N=Cc1cccs1 + ClCl (chlorine) -> CC(=O)N=Cc1cc(Cl)cs1 + Cl (hydrogen chloride): -111.0
- CC(=O)N=Cc1cccs1 + [H][H] (hydrogen) -> CC(=O)NCc1cccs1: -117.4
- C#CCOC(=O)NCC(C)=O + ClCl (chlorine) -> C#CC(Cl)OC(=O)NCC(C)=O + Cl (hydrogen chloride): -114.4
- C#CCOC(=O)NCC(C)=O + ClCl (chlorine) -> C#CCOC(=O)NC(Cl)C(C)=O + Cl (hydrogen chloride): -121.1
- C#CCOC(=O)NCC(C)=O + O (water) -> C#CCOC(=O)O + CC(=O)CN: 38.9
- C#CCOC(=O)NCC(C)=O + NO (hydroxylamine) -> C#CCOC(=O)NCC(C)=NO + O (water): -40.5
- C#CCOC(=O)NCC(C)=O + CN (methylamine) -> C#CCOC(=O)NCC(C)=NC + O (water): -6.9
- C#CCOC(=O)NCC(C)=O + C (methane) -> C#CCOC(=O)NCC=O + CC (ethane): 44.5
- C#CCOC(=O)NCC(C)=O + O (water) -> C#CCOC(=O)NCC(C)(O)O: -27.5
- C#CCOC(=O)NCC(C)=O + [H][H] (hydrogen) -> C#CCOC(=O)NCC(C)O: -61.6
- CC(S)CC(C)(C)C + C (methane) -> CCC(C)(C)C + CCS: 11.5
- CC(S)CC(C)(C)C + ClCl (chlorine) -> CC(S)CC(C)(C)CCl + Cl (hydrogen chloride): -122.9
- CC(S)CC(C)(C)C + ClCl (chlorine) -> CC(C)(C)CC(C)(S)Cl + Cl (hydrogen chloride): -116.5
- CC(S)CC(C)(C)C + C (methane) -> CC (ethane) + CC(C)CC(C)S: 10.6
- COP(C)(=O)OCO + ClCl (chlorine) -> COP(=O)(CCl)OCO + Cl (hydrogen chloride): -85.2
- COP(C)(=O)OCO -> COP(C)(=O)OC=O + [H][H] (hydrogen): 57.0
- COP(C)(=O)OCO + O (water) -> COP(C)(=O)O + OCO: 15.3
- COP(C)(=O)OCO + ClCl (chlorine) -> COP(C)(=O)OC(O)Cl + Cl (hydrogen chloride): -137.5
- COP(C)(=O)OCO + O (water) -> CO (methanol) + CP(=O)(O)OCO: 15.5
- CC(C)(C)CNC(=O)c1cccc(C(F)(F)F)c1 + O[N+](=O)[O-] (nitric acid) -> CC(C)(C)CNC(=O)c1ccc([N+](=O)[O-])c(C(F)(F)F)c1 + O (water): -89.0
- CC(C)(C)CNC(=O)c1cccc(C(F)(F)F)c1 + ClCl (chlorine) -> CC(C)(C)C(Cl)NC(=O)c1cccc(C(F)(F)F)c1 + Cl (hydrogen chloride): -128.1
- CC(C)(C)CNC(=O)c1cccc(C(F)(F)F)c1 + ClCl (chlorine) -> CC(C)(CCl)CNC(=O)c1cccc(C(F)(F)F)c1 + Cl (hydrogen chloride): -124.4
- CC(C)(C)CNC(=O)c1cccc(C(F)(F)F)c1 + O (water) -> CC(C)(C)CN + O=C(O)c1cccc(C(F)(F)F)c1: 29.4
- CC(C)(C)CNC(=O)c1cccc(C(F)(F)F)c1 + C (methane) -> Cc1cccc(C(=O)NCC(C)(C)C)c1 + FC(F)F (fluoroform): 20.4
- CC(C)(C)CNC(=O)c1cccc(C(F)(F)F)c1 + O[N+](=O)[O-] (nitric acid) -> CC(C)(C)CNC(=O)c1cc([N+](=O)[O-])cc(C(F)(F)F)c1 + O (water): -117.2
- CC(C)(C)CNC(=O)c1cccc(C(F)(F)F)c1 + C (methane) -> CC(C)(C)CNC=O + Cc1cccc(C(F)(F)F)c1: 33.2
- CC(C)(C)CNC(=O)c1cccc(C(F)(F)F)c1 + ClCl (chlorine) -> CC(C)(C)CNC(=O)c1cc(C(F)(F)F)ccc1Cl + Cl (hydrogen chloride): -111.5
- CC(=O)Oc1cc(OC(C)=O)on1 + C (methane) -> CC (ethane) + CC(=O)Oc1cc(OC=O)no1: 45.4
- CC(=O)Oc1cc(OC(C)=O)on1 + O[N+](=O)[O-] (nitric acid) -> CC(=O)Oc1noc(OC(C)=O)c1[N+](=O)[O-] + O (water): -95.5
- CC(=O)Oc1cc(OC(C)=O)on1 + O (water) -> CC(=O)O (acetic acid) + CC(=O)Oc1cc(O)no1: -23.9
- CC(=O)Oc1cc(OC(C)=O)on1 + ClCl (chlorine) -> CC(=O)Oc1cc(OC(=O)CCl)on1 + Cl (hydrogen chloride): -89.4
- CC(=O)Oc1cc(OC(C)=O)on1 + O (water) -> CC(=O)O (acetic acid) + CC(=O)Oc1cc(O)on1: -17.4
- CC(=O)Oc1cc(OC(C)=O)on1 + ClCl (chlorine) -> CC(=O)Oc1noc(OC(C)=O)c1Cl + Cl (hydrogen chloride): -94.0
- CC(=O)Oc1cc(OC(C)=O)on1 + ClCl (chlorine) -> CC(=O)Oc1cc(OC(=O)CCl)no1 + Cl (hydrogen chloride): -92.6
- COCSCNC(C)=O + ClCl (chlorine) -> COCSCNC(=O)CCl + Cl (hydrogen chloride): -114.0
- COCSCNC(C)=O + C (methane) -> CC (ethane) + COCSCNC=O: 38.1
- COCSCNC(C)=O + ClCl (chlorine) -> COC(Cl)SCNC(C)=O + Cl (hydrogen chloride): -126.5
- COCSCNC(C)=O + OO (hydrogen peroxide) -> COCS(=O)CNC(C)=O + O (water): -199.6
- COCSCNC(C)=O + O (water) -> CC(=O)O (acetic acid) + COCSCN: 25.4